Tautomeric equilibria, calculated (isolated molecules, 298.15 K, ±0.5 kcal/mol):

tautomer A: tautomer B | ΔH (A to B) (kcal/mol) | ΔG (A to B) (kcal/mol)
N#CCSC(O)=CCF: N#CCSC(=O)CCF | -17.4 | -17.5
N#Cc1ccc(C=C(O)SCCC(=O)O)cc1: N#Cc1ccc(CC(=O)SCCC(=O)O)cc1 | -13.4 | -14.1
N#Cc1ccc(C=C(O)SCC=C(O)O)cc1: N#Cc1ccc(CC(=O)SCCC(=O)O)cc1 | -38.0 | -38.7
N#Cc1ccc(CC(=O)SCC=C(O)O)cc1: N#Cc1ccc(CC(=O)SCCC(=O)O)cc1 | -20.0 | -20.7
N=C(O)CSC(=O)CC1CC1: NC(=O)CSC(=O)CC1CC1 | -12.6 | -13.1
NC(=O)CSC(O)=CC1CC1: NC(=O)CSC(=O)CC1CC1 | -16.0 | -15.8
N=C(O)CSC(O)=CC1CC1: NC(=O)CSC(=O)CC1CC1 | -30.6 | -30.5
NC(O)=CSC(=O)CC1CC1: NC(=O)CSC(=O)CC1CC1 | -21.5 | -20.9
N=CC(O)SCB(O)O: NCC(=O)SCB(O)O | -18.4 | -18.0
NC=C(O)SCB(O)O: NCC(=O)SCB(O)O | -14.5 | -14.8